Calculated tautomers (gas phase, 298.15 K, from a machine-learned potential, ±0.6 kcal/mol)

tautomer A: tautomer B | ΔH (A to B) (kcal/mol) | ΔG (A to B) (kcal/mol)
- CCC1CC(C(=O)OC)CCC1=O: CCC1CC(=C(O)OC)CCC1=O | 27.4 | 26.5
- CCC1CC(C(=O)OC)CCC1=O: CCC1=C(O)CCC(=C(O)OC)C1 | 36.9 | 35.9
- CCC1CC(C(=O)OC)CCC1=O: CCC1CC(=C(O)OC)CC=C1O | 37.3 | 36.6
- CCC1CC(C(=O)OC)CCC1=O: CCC1=C(O)CCC(C(=O)OC)C1 | 9.1 | 8.4